Conformers (computed, gas phase, atoms numbered as in the SMILES, hydrogens last, ±0.4 kJ/mol):

C#C[C@H]1CCC[C@H]2CCN[C@@H]21:

conformer	shape	energy above the lowest (kJ/mol)
1	C2 on C3 equatorial; C8 on C7 equatorial; N10 on C11 equatorial	0.0
2	differs in other angles	24.9
3	differs in other angles	30.9

C#C[C@H]1CCC[C@@H]2CCN[C@H]21:

conformer	shape	energy above the lowest (kJ/mol)
1	C2 on C3 axial; C8 on C7 equatorial; N10 on C11 equatorial	0.0
2	C2 on C3 axial; C8 on C7 equatorial; N10 on C11 equatorial	6.6
3	differs in other angles	25.5

C#C[C@H]1CCC[C@H]2CCS[C@H](C(=O)OC)[C@H]2O1:

conformer	shape	energy above the lowest (kJ/mol)
1	S10-C11-C12-O13 -116°; C11-C12-O14-C15 -177°	0.0
2	S10-C11-C12-O13 106°; C11-C12-O14-C15 -177°	1.7
3	S10-C11-C12-O13 109°; C11-C12-O14-C15 -178°; C6 on C7 axial; C12 on C11 equatorial; O17 on C16 equatorial	3.7
4	S10-C11-C12-O13 -86°; C11-C12-O14-C15 -178°	5.3